Electron affinities of radicals, computed (gas phase, 298.15 K, ±0.03 eV):

radical,anion,electron affinity (eV)
OCCOC1CC[N]C1,OCCOC1CC[N-]C1,0.936
[O]CCOCCOB(O)c1ccccn1,[O-]CCOCCOB(O)c1ccccn1,1.862
[O]CCOC1CCNC1,[O-]CCOC1CCNC1,2.144
[O]CCOC1CCCC2CCCC21,[O-]CCOC1CCCC2CCCC21,2.195
[O]CCOCCc1cc(C(F)(F)F)ccn1,[O-]CCOCCc1cc(C(F)(F)F)ccn1,2.565
[O]B(OCCOCCO)c1ccccn1,[O-]B(OCCOCCO)c1ccccn1,3.479